**Calculated bonds broken and formed (gas phase, 298.15 K, bond dissociation enthalpies in kJ/mol, from a machine-learned potential, ±2 kJ/mol)**

CC(=O)CCCOC(C)=O + OO (hydrogen peroxide) -> CC(=O)OCCO + CC(=O)CO; broken C-C in CC(=O)CCCOC(C)=O 362.7, O-O in OO (hydrogen peroxide) 209.5; formed C-O in CC(=O)OCCO 400.7, C-O in CC(=O)CO 378.1; ΔH 572.2 - 778.8 = -206.6 kJ/mol

CC(CS)C(=O)O + N (ammonia) -> NS + CC(C)C(=O)O; broken S-C in CC(CS)C(=O)O 314.7, N-H in N (ammonia) 448.6; formed S-N in NS 278.6, C-H in CC(C)C(=O)O 427.3; ΔH 763.3 - 705.9 = 57.4 kJ/mol